**Calculated conformers (gas phase, atoms numbered as in the SMILES, hydrogens last, ±0.4 kJ/mol)**

C=CC/C=C/C=C/c1ccc([N+](=O)[O-])cc1

conformer: shape | relative energy (kJ/mol)
1: C1-C2-C3-C4 116°; C2-C3-C4-C5 121°; C4-C5-C6-C7 -177°; C6-C7-C8-C9 10°; C10-C11-N12-O13 1° | 0.00
2: C1-C2-C3-C4 117°; C2-C3-C4-C5 -12°; C4-C5-C6-C7 180°; C6-C7-C8-C9 173°; C10-C11-N12-O13 -180° | 0.36
3: C1-C2-C3-C4 -11°; C2-C3-C4-C5 117°; C4-C5-C6-C7 179°; C6-C7-C8-C9 175°; C10-C11-N12-O13 -1° | 0.40
4: C1-C2-C3-C4 120°; C2-C3-C4-C5 -121°; C4-C5-C6-C7 179°; C6-C7-C8-C9 -6°; C10-C11-N12-O13 -178° | 1.83

C=CC/C=C\C=C/c1ccc([N+](=O)[O-])cc1

1: C1-C2-C3-C4 -10°; C2-C3-C4-C5 92°; C4-C5-C6-C7 174°; C6-C7-C8-C9 -39°; C10-C11-N12-O13 1° | 0.00
2: C1-C2-C3-C4 -11°; C2-C3-C4-C5 107°; C4-C5-C6-C7 170°; C6-C7-C8-C9 -36°; C10-C11-N12-O13 -178° | 0.05
3: C1-C2-C3-C4 117°; C2-C3-C4-C5 111°; C4-C5-C6-C7 172°; C6-C7-C8-C9 -40°; C10-C11-N12-O13 1° | 0.54
4: C1-C2-C3-C4 118°; C2-C3-C4-C5 121°; C4-C5-C6-C7 170°; C6-C7-C8-C9 145°; C10-C11-N12-O13 1° | 0.62
5: C1-C2-C3-C4 119°; C2-C3-C4-C5 -118°; C4-C5-C6-C7 171°; C6-C7-C8-C9 144°; C10-C11-N12-O13 0° | 2.15

C=CC/C=C\C=C\c1ccc([N+](=O)[O-])cc1

1: C1-C2-C3-C4 11°; C2-C3-C4-C5 -92°; C4-C5-C6-C7 -180°; C6-C7-C8-C9 -174°; C10-C11-N12-O13 -179° | 0.00
2: C1-C2-C3-C4 -11°; C2-C3-C4-C5 101°; C4-C5-C6-C7 179°; C6-C7-C8-C9 175°; C10-C11-N12-O13 1° | 0.14
3: C1-C2-C3-C4 -116°; C2-C3-C4-C5 -109°; C4-C5-C6-C7 179°; C6-C7-C8-C9 174°; C10-C11-N12-O13 -1° | 0.51
4: C1-C2-C3-C4 -117°; C2-C3-C4-C5 -118°; C4-C5-C6-C7 -178°; C6-C7-C8-C9 -172°; C10-C11-N12-O13 180° | 0.59
5: C1-C2-C3-C4 -122°; C2-C3-C4-C5 112°; C4-C5-C6-C7 180°; C6-C7-C8-C9 0°; C10-C11-N12-O13 0° | 2.12